**Geometry, computed (isolated molecules, Å, at the energy minimum)**

**C[Si](C)(C)c1nc(C(F)F)[nH]c1F, C7H11F3N2Si**

Rotational constants (GHz): 1.222, 0.369, 0.329

24
C[Si](C)(C)c1nc(C(F)F)[nH]c1F
H 1.2300 -2.7177 1.1348
H 0.7916 1.3393 2.3619
H 0.0160 -2.8948 2.4014
F 1.2793 2.9206 -3.3913
Si -0.1748 -0.6813 1.3320
F -0.7774 2.4191 -3.8834
C 0.0787 2.5936 -2.8394
H -2.1699 -0.6067 2.7920
H 0.9273 -0.0217 -3.5057
C 0.9476 0.2663 2.4786
H 1.9965 0.0541 2.2691
C 0.1924 -2.5085 1.3963
F 0.9662 -1.9644 -1.7303
H -0.4445 -3.0654 0.7083
H 0.7515 0.0068 3.5201
C 0.1925 1.3494 -2.0432
H -2.1790 0.7207 1.6264
C 0.5867 -0.7148 -1.5266
H -0.2705 3.4154 -2.2209
N 0.6333 0.1668 -2.5634
C 0.1286 -0.0807 -0.4079
H -2.6314 -0.9050 1.1142
N -0.1143 1.2479 -0.7791
C -1.9561 -0.3388 1.7562

**N/C=C\[C@@]1(Cl)c2nc(N)ccc2C[C@]1(Oc1cn[nH]n1)S(N)(=O)=O, C12H14ClN7O3S**

Rotational constants (GHz): 0.288, 0.215, 0.153

38
N/C=C\[C@@]1(Cl)c2nc(N)ccc2C[C@]1(Oc1cn[nH]n1)S(N)(=O)=O
C -0.6785 -0.1923 -0.6357
H -2.5970 1.8949 2.6772
N -3.4227 1.7326 0.7737
H -2.8829 -1.9256 0.3999
O -1.9637 -1.8923 -2.0700
O -0.4197 -1.0334 0.4978
H -4.1943 2.2988 1.0832
C 1.0486 1.2793 -0.0405
H 0.6372 -1.3389 -1.9399
N -3.2403 -1.1301 -0.1168
H -3.2065 1.8932 -0.2020
C 2.9180 0.4212 -1.2213
Cl -0.9744 2.5290 -1.1707
H -0.3457 1.4629 2.1591
C 3.7023 1.2307 -0.4159
S -2.2920 -0.7058 -1.3473
H 3.3750 -0.2060 -1.9754
H 4.7901 2.6138 1.5205
C 1.5430 0.4453 -1.0305
N -0.4672 -4.3956 0.3991
H 0.0877 0.1925 -2.6106
C -0.4689 1.2282 -0.0028
H 1.9977 -2.6069 -0.2444
H 3.3468 3.2155 2.1645
C -0.1634 -2.3496 0.3237
H -0.9293 -5.2789 0.5141
C 0.4242 -0.3011 -1.6965
N 0.8038 -4.3181 0.0510
C 3.0886 2.0297 0.5639
C 1.0307 -3.0065 -0.0002
O -2.8969 0.4099 -1.9965
C -1.0555 1.4680 1.3465
N -1.1033 -3.2522 0.5834
C -2.3362 1.7281 1.6408
N 1.7662 2.0551 0.7581
H -3.5341 -0.3303 0.4403
H 4.7764 1.2568 -0.5330
N 3.8360 2.8779 1.3534

**COc1ccc([C@@H](Cl)CCC(F)(F)F)cc1, C11H12ClF3O**

Rotational constants (GHz): 0.977, 0.174, 0.162

28
COc1ccc([C@@H](Cl)CCC(F)(F)F)cc1
H -3.2639 -0.3167 -0.9633
H -1.8603 0.1416 1.0193
C -2.2318 -0.0168 -1.0725
C -2.0758 -0.0092 -4.6938
H 1.6019 0.6973 3.7366
C -0.1023 0.6243 -0.1277
C -1.4371 0.2335 0.0279
F 2.4966 -2.4020 3.2574
O -2.5692 -0.1556 -3.3759
C 0.7836 0.8687 1.0556
C 1.9147 -0.1220 3.0925
H 0.0401 0.6279 -3.5190
Cl 0.1665 2.2773 2.0121
H 1.4292 1.0727 -1.5520
C -0.3871 0.5111 -2.5356
H -2.8975 -0.2720 -5.3507
C -1.7087 0.1178 -2.3631
C 2.0706 -1.3399 3.9572
H -0.0626 -0.5930 2.3766
H -1.2347 -0.6798 -4.8766
C 0.4016 0.7625 -1.4115
H 1.2349 -1.1796 1.3452
F 0.9165 -1.6933 4.5383
H 1.7667 1.1837 0.7097
H -1.7688 1.0200 -4.8865
F 2.9590 -1.1334 4.9361
H 2.9021 0.1161 2.6963
C 0.9156 -0.3411 1.9672